Proton affinities (calculated, gas phase, 298.15 K, machine-learned potential, ±3 kJ/mol)

CC(C)c1ccc2noc(NC(=O)c3ncccn3)c2c1:

ion formed	atom	proton affinity (kJ/mol)
CC(C)c1ccc2[nH+]oc(NC(=O)c3ncccn3)c2c1	N	950
CC(C)c1ccc2noc(NC(=O)c3nccc[nH+]3)c2c1	N	906
CC(C)c1ccc2noc(NC(=[OH+])c3ncccn3)c2c1	O	906

CC(C)c1cccc(OC(=O)c2ncno2)c1:

ion formed	atom	proton affinity (kJ/mol)
CC(C)c1cccc(OC(=O)c2[nH+]cno2)c1	N	841
CC(C)c1cccc(OC(=[OH+])c2ncno2)c1	O	808
CC(C)c1cccc(OC(=O)c2nc[nH+]o2)c1	N	798
CC(C)c1cccc([OH+]C(=O)c2ncno2)c1	O	739

CC(C)c1cccc2cc3c(c(CCO)c12)NCN3CNC1CC1:

ion formed	atom	proton affinity (kJ/mol)
CC(C)c1cccc2cc3c(c(CCO)c12)[NH2+]CN3CNC1CC1	N	974
CC(C)c1cccc2cc3c(c(CCO)c12)NC[NH+]3CNC1CC1	N	961
CC(C)c1cccc2cc3c(c(CCO)c12)NCN3C[NH2+]C1CC1	N	957

CC(C)c1ccccc1C(=O)Nc1nnns1:

ion formed	atom	proton affinity (kJ/mol)
CC(C)c1ccccc1C(=O)Nc1n[nH+]ns1	N	889
CC(C)c1ccccc1C(=O)Nc1nn[nH+]s1	N	880
CC(C)c1ccccc1C(=O)Nc1[nH+]nns1	N	879
CC(C)c1ccccc1C(=[OH+])Nc1nnns1	O	858